Isomers, computed (isolated molecules, 298.15 K):

**C12H16N6O5S (±0.3 kcal/mol)**

{"isomer": "C#C[C@@]1(OCC)c2n[nH]nc2N(C)[C@]1(/C(C)=N/O)S(=O)(=O)NC=O", "delta_h_relative_to_the_lowest_isomer_listed_kcal_per_mol": 0.0}
{"isomer": "C#C[C@@]1(OCC)c2n[nH]nc2N(C)[C@]1(/C(C)=N\\O)S(=O)(=O)NC=O", "delta_h_relative_to_the_lowest_isomer_listed_kcal_per_mol": 2.7}
{"isomer": "C#C[C@@]1(OCC)c2n[nH]nc2N(C)[C@@]1(/C(C)=N/O)S(=O)(=O)NC=O", "delta_h_relative_to_the_lowest_isomer_listed_kcal_per_mol": 3.4}
{"isomer": "C#C[C@@]1(OCC)c2n[nH]nc2N(C)[C@@]1(/C(C)=N\\O)S(=O)(=O)NC=O", "delta_h_relative_to_the_lowest_isomer_listed_kcal_per_mol": 7.0}

**C5H10O2S (±0.18 kcal/mol)**

{"isomer": "CO[C@@H]1SC[C@H]1OC", "delta_h_relative_to_the_lowest_isomer_listed_kcal_per_mol": 0.0}
{"isomer": "CO[C@@H]1CS[C@@H]1OC", "delta_h_relative_to_the_lowest_isomer_listed_kcal_per_mol": 1.6}

**C12H13NO3 (±0.3 kcal/mol)**

{"isomer": "CC[C@@H]1C(=O)NC(=O)[C@H]1Oc1ccccc1", "delta_h_relative_to_the_lowest_isomer_listed_kcal_per_mol": 0.0}
{"isomer": "CC[C@@H]1C(=O)NC(=O)[C@@H]1Oc1ccccc1", "delta_h_relative_to_the_lowest_isomer_listed_kcal_per_mol": 1.0}

**C14H19ClN6O2 (±0.3 kcal/mol)**

{"isomer": "N[C@@H](Cc1ccc[nH]1)[C@@H]1[C@@H](CC(=O)c2nn[nH]n2)COC[C@@H]1Cl", "delta_h_relative_to_the_lowest_isomer_listed_kcal_per_mol": 0.0}
{"isomer": "N[C@@H](Cc1ccc[nH]1)[C@H]1[C@@H](CC(=O)c2nn[nH]n2)COC[C@@H]1Cl", "delta_h_relative_to_the_lowest_isomer_listed_kcal_per_mol": 0.3}
{"isomer": "N[C@@H](Cc1ccc[nH]1)[C@@H]1[C@@H](CC(=O)c2nn[nH]n2)COC[C@H]1Cl", "delta_h_relative_to_the_lowest_isomer_listed_kcal_per_mol": 1.3}
{"isomer": "N[C@@H](Cc1ccc[nH]1)[C@@H]1[C@H](CC(=O)c2nn[nH]n2)COC[C@H]1Cl", "delta_h_relative_to_the_lowest_isomer_listed_kcal_per_mol": 3.5}

**C6H9N3O3S (±0.2 kcal/mol)**

{"isomer": "Cc1c(/C=C\\N)noc1S(N)(=O)=O", "delta_h_relative_to_the_lowest_isomer_listed_kcal_per_mol": 0.0}
{"isomer": "Cc1c(/C=C/N)noc1S(N)(=O)=O", "delta_h_relative_to_the_lowest_isomer_listed_kcal_per_mol": 4.5}

**C12H13OP (±0.6 kcal/mol)**

{"isomer": "CP(C)c1ccc(-c2ccccc2)o1", "delta_h_relative_to_the_lowest_isomer_listed_kcal_per_mol": 0.0}
{"isomer": "CP(C)c1cccc(-c2ccco2)c1", "delta_h_relative_to_the_lowest_isomer_listed_kcal_per_mol": 3.0}
{"isomer": "CC(=O)c1ccccc1C#CP(C)C", "delta_h_relative_to_the_lowest_isomer_listed_kcal_per_mol": 24.1}
{"isomer": "C#Cc1ccc([P@@](C)CC=O)cc1C", "delta_h_relative_to_the_lowest_isomer_listed_kcal_per_mol": 33.6}

**C6H7FN2 (±0.4 kcal/mol)**

{"isomer": "CCc1ccnc(F)n1", "delta_h_relative_to_the_lowest_isomer_listed_kcal_per_mol": 0.0}
{"isomer": "CCc1nccc(F)n1", "delta_h_relative_to_the_lowest_isomer_listed_kcal_per_mol": 1.0}
{"isomer": "C#C[C@@](N)(C#N)CCF", "delta_h_relative_to_the_lowest_isomer_listed_kcal_per_mol": 60.1}

**C12H17ClN2O (±0.3 kcal/mol)**

{"isomer": "CN(C)[C@@]1(Cl)CCC[C@H]1Oc1cccnc1", "delta_h_relative_to_the_lowest_isomer_listed_kcal_per_mol": 0.0}
{"isomer": "CN(C)[C@@]1(Cl)CCC[C@@H]1Oc1cccnc1", "delta_h_relative_to_the_lowest_isomer_listed_kcal_per_mol": 2.2}